**Bond lengths and angles, computed (isolated molecules, atoms numbered as in the SMILES, hydrogens last)**

**CC(C)(CCl)[C@H]1CNC[C@@H](C(F)(F)/C(O)=N\O)C1**

bond: length (Å)
C1-C2: 1.529
C2-C3: 1.533
C2-C4: 1.529
C4-Cl5: 1.791
C2-C6: 1.547
C6-C7: 1.534
C7-N8: 1.459
N8-C9: 1.454
C9-C10: 1.532
C10-C11: 1.517
C11-F12: 1.354
C11-F13: 1.361
C11-C14: 1.525
C14-O15: 1.348
C14=N16: 1.273
N16-O17: 1.399
C10-C18: 1.525
C18-C6: 1.530
C1-H19: 1.088
C1-H20: 1.091
C1-H21: 1.089
C3-H22: 1.090
C3-H23: 1.089
C3-H24: 1.091
C4-H25: 1.086
C4-H26: 1.087
C6-H27: 1.096
C7-H28: 1.095
C7-H29: 1.089
N8-H30: 1.013
C9-H31: 1.088
C9-H32: 1.093
C10-H33: 1.095
O15-H34: 0.965
O17-H35: 0.959
C18-H36: 1.088
C18-H37: 1.093

angle: value (degrees)
C1-C2-C3: 108.9
C1-C2-C4: 108.7
C1-C2-C6: 110.2
C3-C2-C4: 105.4
C3-C2-C6: 112.3
C4-C2-C6: 111.2
C2-C4-Cl5: 113.8
C2-C6-C7: 114.2
C2-C6-C18: 112.8
C7-C6-C18: 108.8
C6-C7-N8: 113.8
C7-N8-C9: 112.7
N8-C9-C10: 112.6
C9-C10-C11: 112.3

**CP(C)C1=C[C@H]1c1ccc(C#N)cc1**

bond: length (Å)
C1-P2: 1.835
P2-C3: 1.837
P2-C4: 1.781
C4=C5: 1.300
C5-C6: 1.495
C6-C7: 1.488
C7:C8: 1.397
C8:C9: 1.385
C9:C10: 1.397
C10-C11: 1.433
C11#N12: 1.158
C10:C13: 1.395
C13:C14: 1.387
C6-C4: 1.525
C14:C7: 1.396
C1-H15: 1.089
C1-H16: 1.089
C1-H17: 1.089
C3-H18: 1.089
C3-H19: 1.089
C3-H20: 1.089
C5-H21: 1.074
C6-H22: 1.087
C8-H23: 1.082
C9-H24: 1.080
C13-H25: 1.080
C14-H26: 1.082

angle: value (degrees)
C1-P2-C3: 100.8
C1-P2-C4: 99.9
C3-P2-C4: 98.6
P2-C4-C5: 155.8
P2-C4-C6: 140.6
C5-C4-C6: 63.3
C4-C5-C6: 65.7
C5-C6-C7: 121.9
C5-C6-C4: 51.0
C7-C6-C4: 119.5
C6-C7-C8: 121.7
C6-C7-C14: 119.7
C8-C7-C14: 118.6
C7-C8-C9: 120.9

**CC#C[C@H]1C(=O)OC[C@H]1C(C)=O**

bond: length (Å)
C1-C2: 1.459
C2#C3: 1.205
C3-C4: 1.453
C4-C5: 1.531
C5=O6: 1.191
C5-O7: 1.357
O7-C8: 1.436
C8-C9: 1.531
C9-C10: 1.524
C10-C11: 1.506
C10=O12: 1.210
C9-C4: 1.537
C1-H13: 1.088
C1-H14: 1.088
C1-H15: 1.088
C4-H16: 1.095
C8-H17: 1.090
C8-H18: 1.087
C9-H19: 1.087
C11-H20: 1.085
C11-H21: 1.091
C11-H22: 1.090

angle: value (degrees)
C1-C2-C3: 179.6
C2-C3-C4: 177.9
C3-C4-C5: 114.4
C3-C4-C9: 116.4
C5-C4-C9: 102.9
C4-C5-O6: 128.5
C4-C5-O7: 108.6
O6-C5-O7: 122.9
C5-O7-C8: 110.8
O7-C8-C9: 106.3
C8-C9-C10: 112.2
C8-C9-C4: 100.4
C10-C9-C4: 113.5
C9-C10-C11: 118.4

**NS(=O)(=O)c1sc(C(=O)O)cc1SC(F)(F)F**

bond: length (Å)
N1-S2: 1.620
S2=O3: 1.422
S2=O4: 1.420
S2-C5: 1.765
C5:S6: 1.703
S6:C7: 1.713
C7-C8: 1.470
C8=O9: 1.204
C8-O10: 1.344
C7:C11: 1.371
C11:C12: 1.416
C12-S13: 1.761
S13-C14: 1.806
C14-F15: 1.329
C14-F16: 1.338
C14-F17: 1.331
C12:C5: 1.380
N1-H18: 1.011
N1-H19: 1.009
O10-H20: 0.966
C11-H21: 1.078

angle: value (degrees)
N1-S2-O3: 107.2
N1-S2-O4: 106.8
N1-S2-C5: 106.8
O3-S2-O4: 123.0
O3-S2-C5: 105.1
O4-S2-C5: 107.0
S2-C5-S6: 119.0
S2-C5-C12: 128.3
S6-C5-C12: 112.7
C5-S6-C7: 90.9
S6-C7-C8: 118.6
S6-C7-C11: 112.9
C8-C7-C11: 128.4
C7-C8-O9: 124.1